Distorted molecules, computed positions (Å), relaxed positions (Å), forces (eV/Å, ±0.009) and work on the way back, half of force times distance (eV). Atoms in the order of the SMILES, hydrogens last

## C=CS(=O)(=O)CC[Si](C)(C)C

| atom | x (Å) | y (Å) | z (Å) | x0 (Å) | y0 (Å) | z0 (Å) | Fx (eV/Å) | Fy (eV/Å) | Fz (eV/Å) | work (eV) |
| --- | --- | --- | --- | --- | --- | --- | --- | --- | --- | --- |
| C1 | -0.287 | 0.223 | -3.917 | -0.266 | 0.225 | -3.976 | -0.457 | -0.098 | -1.279 | 0.033 |
| C2 | 0.800 | 0.496 | -3.237 | 0.794 | 0.517 | -3.229 | 1.050 | 1.576 | 0.702 | 0.016 |
| S3 | 1.595 | -0.739 | -2.287 | 1.577 | -0.734 | -2.270 | -3.865 | -0.694 | 0.719 | 0.039 |
| O4 | 2.964 | -0.589 | -2.482 | 2.990 | -0.614 | -2.485 | 3.148 | 0.009 | -0.452 | 0.041 |
| O5 | 0.891 | -1.978 | -2.543 | 0.905 | -1.977 | -2.519 | 0.675 | 0.482 | 0.119 | 0.006 |
| C6 | 1.230 | -0.252 | -0.603 | 1.241 | -0.246 | -0.592 | 1.386 | 0.782 | 0.336 | 0.012 |
| C7 | -0.207 | -0.290 | -0.179 | -0.227 | -0.333 | -0.212 | -0.501 | -0.666 | -0.908 | 0.034 |
| Si8 | -0.574 | 0.071 | 1.609 | -0.568 | 0.065 | 1.596 | 0.019 | -0.067 | -0.017 | 0.000 |
| C9 | 0.302 | -1.139 | 2.712 | 0.345 | -1.150 | 2.679 | 2.181 | -0.355 | -2.695 | 0.093 |
| C10 | 0.009 | 1.791 | 1.960 | 0.010 | 1.803 | 1.965 | -0.118 | 0.757 | 1.157 | 0.007 |
| C11 | -2.397 | -0.079 | 1.863 | -2.408 | -0.070 | 1.879 | -0.783 | 0.362 | 1.726 | 0.020 |
| H12 | -0.737 | 0.944 | -4.590 | -0.723 | 0.971 | -4.608 | -0.042 | 0.085 | 0.262 | -0.002 |
| H13 | -0.635 | -0.789 | -3.985 | -0.673 | -0.776 | -3.969 | -0.255 | -0.279 | 0.251 | 0.005 |
| H14 | 1.277 | 1.508 | -3.194 | 1.271 | 1.487 | -3.198 | -0.471 | -1.045 | -0.054 | 0.012 |
| H15 | 1.884 | -0.901 | -0.001 | 1.867 | -0.930 | -0.015 | -0.244 | -0.130 | -0.211 | 0.005 |
| H16 | 1.699 | 0.749 | -0.486 | 1.657 | 0.757 | -0.484 | -0.362 | -0.397 | -0.203 | 0.006 |
| H17 | -0.578 | -1.290 | -0.437 | -0.590 | -1.342 | -0.425 | -0.062 | -0.039 | 0.229 | 0.003 |
| H18 | -0.798 | 0.360 | -0.835 | -0.815 | 0.346 | -0.837 | 0.044 | 0.183 | 0.213 | -0.002 |
| H19 | 1.424 | -1.062 | 2.544 | 1.426 | -1.069 | 2.555 | -1.163 | 0.080 | 0.213 | 0.000 |
| H20 | 0.142 | -0.966 | 3.709 | 0.122 | -0.972 | 3.732 | -0.506 | 0.370 | 2.481 | 0.032 |
| H21 | 0.086 | -2.173 | 2.467 | 0.059 | -2.178 | 2.448 | -0.320 | -0.162 | 0.034 | 0.004 |
| H22 | 1.096 | 1.883 | 1.830 | 1.089 | 1.905 | 1.833 | -0.272 | 0.053 | 0.026 | 0.002 |
| H23 | -0.493 | 2.528 | 1.326 | -0.477 | 2.531 | 1.314 | 0.142 | -0.108 | -0.085 | 0.001 |
| H24 | -0.237 | 2.102 | 3.016 | -0.219 | 2.077 | 2.996 | 0.339 | -0.374 | -0.926 | 0.017 |
| H25 | -2.767 | -1.092 | 1.674 | -2.767 | -1.076 | 1.659 | 0.069 | 0.178 | 0.076 | 0.001 |
| H26 | -2.980 | 0.619 | 1.269 | -2.956 | 0.626 | 1.243 | 0.001 | 0.040 | -0.224 | 0.003 |
| H27 | -2.648 | 0.194 | 2.955 | -2.663 | 0.155 | 2.915 | 0.370 | -0.543 | -1.485 | 0.038 |

Sum of the work: 0.429 eV. Energy above the relaxed shape: 0.430 eV

## CC(=O)C[C@@H]1NC(=O)[C@@H]1Cl

| atom | x (Å) | y (Å) | z (Å) | x0 (Å) | y0 (Å) | z0 (Å) | Fx (eV/Å) | Fy (eV/Å) | Fz (eV/Å) | work (eV) |
| --- | --- | --- | --- | --- | --- | --- | --- | --- | --- | --- |
| C1 | 1.179 | 2.221 | 1.542 | 1.179 | 2.221 | 1.542 | 0.024 | -0.012 | 0.009 | 0.000 |
| C2 | 0.113 | 1.330 | 0.966 | 0.113 | 1.330 | 0.966 | 0.021 | 0.047 | 0.021 | 0.000 |
| O3 | -1.033 | 1.354 | 1.364 | -1.033 | 1.354 | 1.364 | -0.027 | -0.044 | -0.006 | 0.000 |
| C4 | 0.541 | 0.393 | -0.142 | 0.541 | 0.393 | -0.142 | -0.002 | 0.011 | 0.004 | 0.000 |
| C5 | -0.638 | -0.324 | -0.751 | -0.638 | -0.324 | -0.751 | 0.261 | 1.372 | -0.130 | 0.000 |
| N6 | -1.313 | -1.255 | 0.151 | -1.313 | -1.255 | 0.151 | -0.142 | 2.936 | 1.005 | 0.000 |
| C7 | -1.044 | -2.270 | -0.590 | -1.070 | -2.386 | -0.575 | -1.855 | -10.566 | 0.539 | 0.641 |
| O8 | -1.331 | -3.546 | -0.425 | -1.331 | -3.546 | -0.425 | 1.268 | 5.447 | -0.809 | 0.000 |
| C9 | -0.358 | -1.552 | -1.663 | -0.358 | -1.552 | -1.663 | 0.587 | 1.116 | -0.756 | 0.000 |
| Cl10 | 1.319 | -1.980 | -1.990 | 1.319 | -1.980 | -1.990 | -0.104 | -0.027 | 0.079 | 0.000 |
| H11 | 2.084 | 1.651 | 1.751 | 2.084 | 1.651 | 1.751 | -0.022 | 0.012 | 0.002 | 0.000 |
| H12 | 0.816 | 2.702 | 2.445 | 0.816 | 2.702 | 2.445 | 0.000 | -0.008 | -0.017 | 0.000 |
| H13 | 1.440 | 2.982 | 0.806 | 1.440 | 2.982 | 0.806 | 0.000 | -0.003 | -0.001 | 0.000 |
| H14 | 1.090 | 0.956 | -0.901 | 1.090 | 0.956 | -0.901 | -0.021 | -0.022 | 0.003 | 0.000 |
| H15 | 1.251 | -0.325 | 0.276 | 1.251 | -0.325 | 0.276 | 0.014 | -0.007 | 0.001 | 0.000 |
| H16 | -1.324 | 0.389 | -1.210 | -1.324 | 0.389 | -1.210 | -0.008 | 0.007 | 0.029 | 0.000 |
| H17 | -1.875 | -1.076 | 0.966 | -1.875 | -1.076 | 0.966 | 0.022 | -0.218 | -0.040 | 0.000 |
| H18 | -0.891 | -1.534 | -2.608 | -0.891 | -1.534 | -2.608 | -0.014 | -0.041 | 0.069 | 0.000 |

Sum of the work: 0.641 eV. Energy above the relaxed shape: 0.679 eV

## FCCCS

| atom | x (Å) | y (Å) | z (Å) | x0 (Å) | y0 (Å) | z0 (Å) | Fx (eV/Å) | Fy (eV/Å) | Fz (eV/Å) | work (eV) |
| --- | --- | --- | --- | --- | --- | --- | --- | --- | --- | --- |
| F1 | 1.077 | -1.531 | -0.689 | 1.116 | -1.507 | -0.653 | 0.146 | -0.032 | 0.123 | 0.005 |
| C2 | 0.896 | -0.890 | 0.509 | 0.904 | -0.823 | 0.541 | 0.876 | 3.490 | 1.209 | 0.140 |
| C3 | -0.509 | -0.286 | 0.587 | -0.517 | -0.326 | 0.594 | 0.086 | 0.114 | 0.305 | -0.002 |
| C4 | -0.900 | 0.642 | -0.590 | -0.893 | 0.561 | -0.585 | 2.509 | -3.798 | -1.645 | 0.158 |
| S5 | 0.071 | 2.091 | -0.689 | 0.064 | 2.100 | -0.709 | -1.079 | 2.105 | 0.697 | 0.006 |
| H6 | 1.586 | 0.067 | 0.626 | 1.615 | 0.001 | 0.573 | -0.658 | -2.139 | -0.664 | 0.079 |
| H7 | 1.127 | -1.540 | 1.368 | 1.115 | -1.513 | 1.356 | -0.238 | -0.016 | -0.602 | 0.005 |
| H8 | -0.655 | 0.285 | 1.542 | -0.646 | 0.224 | 1.529 | 0.359 | -0.659 | -0.698 | 0.026 |
| H9 | -1.128 | -1.159 | 0.598 | -1.193 | -1.183 | 0.618 | -1.072 | -0.308 | 0.019 | 0.039 |
| H10 | -0.819 | 0.016 | -1.577 | -0.801 | 0.018 | -1.521 | 0.013 | 1.199 | 1.681 | 0.048 |
| H11 | -1.892 | 0.882 | -0.544 | -1.928 | 0.884 | -0.492 | -2.477 | 0.918 | 0.387 | 0.056 |
| H12 | 1.119 | 1.605 | -1.227 | 1.163 | 1.565 | -1.249 | 1.535 | -0.874 | -0.812 | 0.060 |

Sum of the work: 0.620 eV. Energy above the relaxed shape: 0.629 eV